**Geometry and vibrations (calculated, isolated molecules, Å, at the energy minimum)**

Cc1ccc(CO[SiH2]c2ccc(C#N)cc2)cc1, C15H15NOSi:

33
C15H15NOSi
H 3.1778 -0.9091 0.2837
H -3.1699 0.0768 -2.1370
Si -1.6238 0.0179 2.6220
H 2.2775 0.0492 2.3720
C 1.9434 0.2788 -1.0029
H -0.2882 2.5992 0.0943
H 2.5604 0.4026 -3.0583
H 3.3850 -0.8525 -2.1289
C 0.4754 1.8328 0.1363
C 0.9706 1.2829 -1.0347
C 0.9302 1.3869 1.3792
C -2.5313 0.0001 -0.0835
H 0.5984 1.6295 -1.9906
C -1.6183 -1.3764 -1.8292
H -0.0869 -2.7600 -1.2391
H 0.8601 1.5402 3.5090
H 0.3366 3.0027 2.6653
H -0.1245 -2.0564 1.1247
H -0.7661 -0.9226 3.3780
H 1.7151 -1.0801 -2.6466
H -2.9893 0.0674 3.1671
C -1.5627 -1.7590 -3.2108
C -1.6694 -0.5837 0.8554
C 1.9105 0.4021 1.4162
C -2.5105 -0.3837 -1.4154
O -1.0659 1.5524 2.7624
C -0.7688 -1.9893 -0.9086
C -0.8011 -1.5896 0.4207
C 2.4336 -0.3456 -2.2777
C 0.3101 1.9143 2.6422
C 2.4154 -0.1419 0.2368
H -3.2208 0.7761 0.2254
N -1.5028 -2.0618 -4.3273

Vibrational wavenumbers, cm⁻¹: 23, 36, 41, 53, 73, 76, 109, 124, 150, 169, 213, 232, 279, 291, 344, 368, 388, 394, 413, 438, 477, 546, 555, 563, 574, 636, 649, 661, 719, 732, 756, 769, 787, 795, 832, 837, 853, 855, 862, 912, 953, 962, 978, 986, 992, 993, 1024, 1041, 1042, 1062, 1112, 1125, 1131, 1133, 1200, 1202, 1225, 1236, 1248, 1271, 1292, 1332, 1338, 1349, 1401, 1417, 1419, 1444, 1495, 1501, 1516, 1533, 1554, 1588, 1624, 1646, 1664, 2225, 2276, 2278, 3033, 3035, 3096, 3102, 3130, 3164, 3167, 3169, 3176, 3181, 3184, 3201, 3204
Zero-point energy: 161.9 kcal/mol
Entropy at 298.15 K (vibrations below 60 cm^-1 counted as 60): 560.3 J/(mol K)
Rotational constants (GHz): 0.564, 0.347, 0.252

Cc1ccc(CO[SiH2]c2ccccc2)cc1, C14H16OSi:

32
C14H16OSi
C 0.2485 1.5533 1.1936
H 1.9787 1.8689 3.2909
H -3.0807 1.8085 1.8730
H -0.3510 -1.9082 1.6589
H 1.1020 1.8500 -0.7584
H 2.2886 -2.4030 2.0606
H -3.1453 2.3036 -0.5510
Si 1.8676 1.1454 2.0136
H -2.3740 -2.0601 -2.6990
C -2.1652 1.8158 1.2976
H -0.9379 1.3324 2.9800
O 2.0322 -0.4347 2.4317
C -0.5957 -1.3898 -1.6928
H 2.7475 -1.0843 -1.1672
C -0.9510 1.5497 1.9185
H 1.0728 -1.0023 -2.9785
H -2.1586 -0.3149 -2.6850
C 1.3155 -1.5047 0.3691
H -2.0249 -1.8084 -0.1457
C 1.7019 -1.2548 -0.9414
C -1.0218 2.1120 -0.8008
H -1.0453 2.3297 -1.8601
C 2.3105 -1.4719 1.4953
H -1.1790 -1.3111 -3.7613
C 0.7554 -1.2042 -1.9633
C -0.0375 -1.7205 0.6400
H 3.3183 -1.3426 1.0919
C -0.9774 -1.6582 -0.3745
C -2.2014 2.0958 -0.0658
C 0.1906 1.8440 -0.1734
C -1.6317 -1.2665 -2.7726
H 2.9482 1.5313 1.0758

Vibrational wavenumbers, cm⁻¹: 27, 36, 53, 57, 65, 79, 136, 161, 191, 219, 278, 294, 366, 383, 394, 399, 412, 473, 478, 564, 625, 645, 649, 700, 709, 719, 747, 756, 772, 794, 830, 851, 853, 867, 912, 935, 951, 959, 984, 991, 994, 1007, 1015, 1024, 1041, 1049, 1063, 1095, 1115, 1131, 1143, 1173, 1200, 1207, 1236, 1248, 1273, 1301, 1333, 1348, 1356, 1402, 1414, 1445, 1463, 1494, 1502, 1515, 1521, 1555, 1615, 1626, 1638, 1666, 2217, 2270, 3027, 3034, 3088, 3101, 3126, 3158, 3164, 3165, 3168, 3178, 3180, 3186, 3189, 3200
Zero-point energy: 162.9 kcal/mol
Entropy at 298.15 K (vibrations below 60 cm^-1 counted as 60): 526.3 J/(mol K)
Rotational constants (GHz): 0.597, 0.524, 0.341

Cc1ccc(CO[SiH3])cc1, C8H12OSi:

22
C8H12OSi
Si -0.9391 -2.9666 1.1565
H 2.6601 2.4066 -1.9676
C -1.1601 0.4287 -0.4638
H -2.1953 0.1731 -0.6489
H 2.5291 1.3253 0.1920
H -2.3243 0.1791 2.0870
C -0.6103 0.1867 0.7966
C 1.7852 1.8948 -2.3636
H -0.8618 -0.5096 2.7995
H 2.1340 1.1112 -3.0371
C -1.4481 -0.4342 1.8795
H -0.3105 -2.8213 -0.1705
H 1.1653 0.3247 1.9869
O -1.9423 -1.7188 1.5156
C -0.3891 0.9823 -1.4738
H 1.2112 2.6061 -2.9555
H -1.7764 -4.1745 1.1806
C 1.4938 1.0738 0.0013
H 0.1344 -3.0588 2.1709
C 0.7229 0.5110 1.0163
H -0.8302 1.1658 -2.4453
C 0.9514 1.3148 -1.2566

Vibrational wavenumbers, cm⁻¹: 18, 26, 43, 94, 137, 168, 250, 288, 361, 386, 412, 475, 564, 650, 716, 723, 742, 760, 783, 832, 854, 855, 960, 962, 980, 987, 990, 997, 1026, 1042, 1065, 1120, 1131, 1201, 1236, 1248, 1277, 1330, 1348, 1403, 1418, 1445, 1496, 1502, 1516, 1556, 1626, 1666, 2230, 2251, 2284, 3025, 3040, 3090, 3106, 3128, 3167, 3170, 3184, 3188
Zero-point energy: 110.8 kcal/mol
Entropy at 298.15 K (vibrations below 60 cm^-1 counted as 60): 437.2 J/(mol K)
Rotational constants (GHz): 2.558, 0.583, 0.580

Cc1ccc([SiH2]OCC2CCC2)cc1, C12H18OSi:

32
C12H18OSi
C -1.1594 -4.5862 1.7422
C -1.5133 3.7529 -1.6591
H -2.3324 1.6429 -1.4590
H -1.2810 2.2018 -0.1357
H -0.7322 -5.4075 1.1701
H -1.8223 4.5014 -0.9335
O 1.2413 1.6490 -0.1319
C -0.3893 -3.3155 1.5240
H 1.4697 -4.2993 1.1099
H 3.3631 0.2841 0.4218
H 0.5759 0.1831 -1.4365
C 1.0694 -0.9174 1.1663
H -0.8151 0.0521 1.5611
H -2.0995 3.8750 -2.5687
C 1.6860 -2.1660 1.0409
H -2.0721 -2.0302 1.8698
H -1.1419 -4.8708 2.7949
H 0.5982 3.9233 -1.1137
C -1.0142 -2.0729 1.6428
C -0.0051 3.6362 -1.9729
H 2.7389 -2.2208 0.7924
Si 2.0181 0.6598 0.9167
C -1.4863 2.2772 -1.2027
C -0.1811 2.1022 -2.0100
H 0.3736 4.1262 -2.8674
H 1.8031 1.2882 -2.0799
C 0.9698 -3.3451 1.2184
H 2.1327 1.4455 2.1562
C -0.2985 -0.8960 1.4692
H -0.4054 1.7682 -3.0254
H -2.2012 -4.4681 1.4496
C 0.9104 1.2264 -1.4499

Vibrational wavenumbers, cm⁻¹: 8, 14, 22, 36, 74, 90, 124, 148, 177, 231, 249, 308, 315, 349, 391, 405, 490, 535, 625, 629, 640, 654, 727, 752, 771, 776, 810, 819, 830, 865, 900, 910, 917, 940, 970, 972, 976, 978, 992, 1009, 1042, 1058, 1064, 1124, 1129, 1140, 1150, 1161, 1207, 1210, 1245, 1254, 1255, 1261, 1275, 1275, 1297, 1329, 1343, 1386, 1417, 1419, 1422, 1481, 1490, 1496, 1497, 1508, 1518, 1541, 1602, 1653, 2218, 2270, 2995, 3039, 3040, 3054, 3063, 3066, 3071, 3107, 3115, 3125, 3129, 3137, 3157, 3161, 3176, 3179
Zero-point energy: 169.8 kcal/mol
Entropy at 298.15 K (vibrations below 60 cm^-1 counted as 60): 519.8 J/(mol K)
Rotational constants (GHz): 1.172, 0.289, 0.251

Cc1ccc([SiH2]OCC=O)cc1, C9H12O2Si:

24
C9H12O2Si
C -1.2180 0.2393 0.3584
C 0.1907 0.2124 2.3300
H -2.0444 0.6790 -0.1848
C 0.8286 0.2685 -2.9896
Si -0.9104 -1.5037 -1.8907
H 1.5503 0.3078 -2.1614
H 1.1410 -2.1760 0.1152
C -0.8782 0.7441 1.6072
H -0.1272 0.3158 4.4486
O 0.1477 -0.9440 -3.0304
H -1.4477 1.5636 2.0279
H -0.6826 -2.9612 -1.8896
C 0.5687 -1.3492 0.5197
H 1.7435 -1.2661 2.3131
H 1.5565 0.4942 3.9664
C 0.9113 -0.8398 1.7676
H 0.4402 2.4456 -2.9277
C -0.5007 -0.8197 -0.2132
C -0.0653 1.4679 -2.8350
C 0.5330 0.7434 3.6929
H 0.4196 1.8254 3.7323
O -1.2454 1.3901 -2.6024
H 1.3998 0.3864 -3.9138
H -2.3113 -1.2239 -2.2409

Vibrational wavenumbers, cm⁻¹: 28, 34, 50, 76, 94, 117, 190, 192, 232, 285, 334, 348, 400, 405, 507, 625, 632, 655, 689, 726, 734, 750, 805, 813, 820, 866, 890, 915, 973, 992, 996, 1008, 1043, 1064, 1106, 1129, 1140, 1212, 1226, 1245, 1291, 1296, 1345, 1395, 1400, 1417, 1422, 1471, 1496, 1498, 1541, 1601, 1651, 1792, 2252, 2276, 2937, 2982, 3039, 3060, 3106, 3129, 3155, 3166, 3177, 3186
Zero-point energy: 117.8 kcal/mol
Entropy at 298.15 K (vibrations below 60 cm^-1 counted as 60): 476.6 J/(mol K)
Rotational constants (GHz): 1.559, 0.489, 0.443